**Calculated geometry and vibrations (isolated molecules, Å, at the energy minimum)**

**CN(/C=C/C1CCC1)CS(C)(=O)=O, C9H17NO2S**

30
CN(/C=C/C1CCC1)CS(C)(=O)=O C9H17NO2S
C -0.74 -0.63 0.10
H -0.33 -0.04 2.80
H -4.45 -1.30 -1.51
H 3.13 -0.42 0.67
H 2.78 0.96 -1.67
H 2.38 2.70 -1.62
H -2.43 -0.79 -2.88
N 1.22 -0.08 1.43
H -1.41 -0.09 0.76
H 3.08 0.42 2.23
C -2.37 -0.47 -1.84
C 0.57 -0.65 0.35
H -3.73 -0.44 -0.13
H -0.59 -1.84 -1.64
C -1.36 -1.35 -1.05
C -3.51 -1.06 -1.00
H 1.06 0.96 3.22
C 2.58 0.31 1.27
H 1.16 1.51 -1.09
C 0.42 0.63 2.41
H -0.07 1.51 1.99
O 4.29 2.10 0.40
C -2.58 -2.24 -0.64
C 2.22 1.74 -1.15
H -2.70 -3.07 -1.33
O 2.06 2.89 1.18
H -2.21 0.61 -1.81
H -2.59 -2.61 0.38
H 1.24 -1.18 -0.33
S 2.87 1.92 0.49

Frequencies (harmonic, cm-1): 28, 35, 58, 98, 110, 147, 177, 197, 217, 237, 258, 279, 320, 327, 342, 378, 435, 466, 473, 515, 591, 670, 676, 767, 776, 820, 861, 892, 925, 929, 936, 944, 950, 962, 973, 990, 1049, 1066, 1112, 1153, 1164, 1172, 1181, 1204, 1229, 1253, 1258, 1268, 1279, 1287, 1313, 1327, 1336, 1353, 1371, 1404, 1417, 1443, 1461, 1464, 1472, 1480, 1490, 1490, 1515, 1524, 1712, 3023, 3051, 3055, 3056, 3059, 3066, 3072, 3091, 3112, 3119, 3119, 3133, 3142, 3146, 3162, 3164, 3172
Zero-point energy: 161.2 kcal/mol
Entropy at 298.15 K (vibrations below 60 cm^-1 counted as 60): 502.4 J/(mol K)
Rotational constants (GHz): 1.574, 0.307, 0.289

**CN(/C=C\C1CCC1)CS(C)(=O)=O, C9H17NO2S**

30
CN(/C=C\C1CCC1)CS(C)(=O)=O C9H17NO2S
O -0.29 3.21 1.91
H 0.98 3.55 -0.26
O -2.10 1.59 2.45
H -1.88 2.00 -0.21
C 1.22 0.83 -0.73
H -1.28 0.36 0.11
H 2.17 1.36 -0.68
H -0.75 -0.89 -1.46
H 0.12 -2.82 -2.74
C 0.07 -1.41 -0.96
C -0.73 -3.41 -0.72
C 0.36 0.77 2.51
H -1.73 -3.37 -1.13
H -1.34 -1.82 0.79
S -0.84 1.88 1.84
N 0.11 1.68 -0.76
H 0.00 -0.25 2.39
C -1.01 1.42 0.09
H -0.54 3.62 -1.15
H 1.31 0.91 2.00
H 0.94 3.14 -1.99
C 0.30 -2.77 -1.67
C 0.40 3.08 -1.04
H 2.21 -0.98 -0.72
C 1.23 -0.51 -0.79
H 0.44 1.03 3.56
H 1.31 -3.13 -1.46
H -0.53 -4.41 -0.35
C -0.49 -2.22 0.25
H 0.32 -2.44 0.95

Frequencies (harmonic, cm-1): 23, 43, 70, 102, 109, 149, 172, 182, 193, 205, 238, 253, 300, 335, 360, 396, 432, 458, 519, 545, 601, 672, 694, 752, 770, 782, 798, 877, 910, 927, 942, 956, 960, 971, 985, 997, 1044, 1073, 1113, 1144, 1158, 1164, 1181, 1205, 1235, 1256, 1268, 1270, 1277, 1293, 1317, 1325, 1341, 1353, 1372, 1385, 1444, 1453, 1456, 1459, 1483, 1483, 1492, 1498, 1517, 1521, 1697, 3031, 3045, 3049, 3059, 3061, 3066, 3071, 3103, 3106, 3120, 3133, 3135, 3140, 3158, 3163, 3167, 3182
Zero-point energy: 161.2 kcal/mol
Entropy at 298.15 K (vibrations below 60 cm^-1 counted as 60): 502.9 J/(mol K)
Rotational constants (GHz): 1.131, 0.443, 0.364

**CN(/C=C/C1CCC1)C[S@](C)=O, C9H17NOS**

29
CN(/C=C/C1CCC1)C[S@](C)=O C9H17NOS
H -0.01 -3.05 3.45
C -0.37 0.72 -2.96
O 1.28 2.82 -2.96
H -0.23 2.61 -0.55
H 0.82 -0.13 3.02
H 3.28 0.83 -2.33
H -0.31 -1.12 -1.18
H -0.28 -1.73 4.60
C -1.07 2.18 -1.09
C -0.32 -1.24 1.52
H -0.14 -2.14 0.93
H -1.93 2.11 -0.42
H -1.31 2.83 -1.92
H -1.83 -0.63 2.98
C -0.21 -1.99 3.55
H 1.73 -1.54 2.45
S 1.28 1.41 -3.42
H -1.04 1.27 -3.62
C -0.53 -0.07 0.63
C 0.74 -1.16 2.66
C -1.37 -1.55 2.62
H -2.15 -2.27 2.39
C -0.51 -0.16 -0.71
H 2.19 -0.58 -2.45
H 1.88 0.69 -1.22
H -0.70 0.89 1.11
C 2.25 0.48 -2.22
H -0.36 -0.33 -3.26
N -0.77 0.86 -1.60

Frequencies (harmonic, cm-1): 31, 38, 61, 95, 100, 143, 185, 210, 227, 242, 252, 303, 312, 330, 361, 407, 449, 488, 566, 621, 664, 699, 781, 802, 812, 881, 891, 913, 937, 945, 950, 956, 982, 995, 1036, 1094, 1108, 1123, 1152, 1184, 1200, 1206, 1230, 1253, 1255, 1264, 1281, 1283, 1304, 1330, 1336, 1340, 1411, 1426, 1447, 1453, 1470, 1475, 1481, 1486, 1491, 1516, 1525, 1706, 3018, 3038, 3038, 3043, 3052, 3056, 3067, 3078, 3105, 3111, 3114, 3131, 3146, 3147, 3150, 3160, 3161
Zero-point energy: 157.4 kcal/mol
Entropy at 298.15 K (vibrations below 60 cm^-1 counted as 60): 493.8 J/(mol K)
Rotational constants (GHz): 1.868, 0.325, 0.304

**CN(/C=C\C1CCC1)C[S@](C)=O, C9H17NOS**

29
CN(/C=C\C1CCC1)C[S@](C)=O C9H17NOS
H 2.42 -3.34 -1.42
H 1.64 2.26 1.45
H 0.74 -1.03 -2.12
H 0.08 3.83 1.47
C -1.02 1.26 -0.34
H 2.90 -2.10 0.70
C 1.14 -0.95 0.13
H -3.19 0.11 -1.53
C 1.47 -1.28 -1.36
H 0.69 -3.30 -1.05
H 1.42 -2.86 1.32
S -2.18 0.20 0.63
C -0.71 3.13 1.22
O -3.24 1.11 1.12
H -1.20 2.80 2.14
H -2.06 -1.27 -1.25
H 0.07 -1.08 0.29
H 2.43 -0.84 -1.63
H -1.45 3.64 0.61
C 1.63 -2.76 -0.95
H 2.65 0.24 1.14
C -2.84 -0.64 -0.82
C 1.84 -2.28 0.50
C 1.07 1.51 0.92
H -1.69 1.92 -0.89
N -0.13 2.03 0.46
H -0.46 0.63 -1.03
H -3.67 -1.25 -0.48
C 1.64 0.30 0.76

Frequencies (harmonic, cm-1): 31, 43, 63, 71, 125, 128, 169, 191, 198, 207, 237, 292, 319, 331, 385, 410, 461, 542, 606, 654, 693, 707, 736, 770, 793, 876, 909, 920, 938, 947, 954, 960, 972, 992, 1044, 1073, 1107, 1120, 1148, 1150, 1176, 1202, 1238, 1254, 1262, 1273, 1281, 1291, 1293, 1330, 1334, 1345, 1416, 1447, 1454, 1458, 1474, 1482, 1487, 1491, 1495, 1516, 1527, 1697, 3027, 3031, 3036, 3044, 3055, 3063, 3065, 3098, 3102, 3117, 3128, 3131, 3132, 3138, 3146, 3158, 3171
Zero-point energy: 157.4 kcal/mol
Entropy at 298.15 K (vibrations below 60 cm^-1 counted as 60): 496.2 J/(mol K)
Rotational constants (GHz): 1.123, 0.553, 0.418